## Reaction enthalpies from bond strengths, computed (isolated molecules, 298.15 K, bond dissociation enthalpies in kJ/mol, ±1.8 kJ/mol)

C1CCOC1 + O → OC1CCOC1 + [H][H]
Broken: C-H in C1CCOC1 409.2, O-H in O 496.4
Formed: C-O in OC1CCOC1 394.8, H-H in [H][H] 435.4
ΔH = 905.6 - 830.2 = 75.4 kJ/mol